Calculated positions (Å) and forces (eV/Å, ±0.009), a distorted molecule. Atoms in the order of the SMILES, hydrogens last

CC#CCSCCCl

Energy above the relaxed shape: 2.247 eV

C1: at (-1.221, 2.620, 1.372); force (-1.011, -1.424, -3.479)
C2: at (-0.217, 1.633, 1.130); force (8.289, -8.055, -1.493)
C3: at (0.769, 0.695, 0.970); force (-12.075, 11.907, 2.534)
C4: at (1.634, -0.267, 0.755); force (2.052, -4.922, -1.592)
S5: at (1.902, -0.612, -0.994); force (0.922, -0.222, -0.846)
C6: at (0.237, -0.838, -1.597); force (0.358, 2.131, -1.186)
C7: at (-0.350, -2.023, -1.021); force (-1.028, -4.313, -3.260)
Cl8: at (-2.115, -2.302, -1.795); force (1.445, 0.391, 0.825)
H9: at (-2.038, 2.463, 0.596); force (0.834, 0.459, 0.953)
H10: at (-1.613, 2.453, 2.291); force (-1.353, -0.120, 2.867)
H11: at (-0.795, 3.553, 1.265); force (0.525, 2.146, -0.087)
H12: at (2.569, -0.003, 1.079); force (2.624, 0.537, 0.844)
H13: at (1.393, -1.203, 1.238); force (-0.192, -0.311, 0.321)
H14: at (-0.321, 0.075, -1.353); force (-0.042, -0.261, 0.007)
H15: at (0.339, -0.845, -2.714); force (-0.174, -0.331, 1.032)
H16: at (-0.496, -2.086, 0.003); force (-0.338, 0.335, 1.815)
H17: at (0.172, -3.015, -1.375); force (-0.835, 2.052, 0.744)